Distorted molecules: computed positions (Å) and forces (eV/Å, ±0.009); atoms in the order of the SMILES, hydrogens last

## COC(=O)C[C@H](Br)CC=O

Energy above the relaxed shape: 0.522 eV

atom x y z Fx Fy Fz
C1 -0.488 -0.080 -3.349 -0.105 -2.244 1.601
O2 -1.090 -0.403 -2.018 1.532 0.997 -1.136
C3 -0.154 -0.324 -1.050 -3.422 -0.949 1.713
O4 1.001 -0.153 -1.166 2.475 0.596 -0.949
C5 -0.822 -0.586 0.305 -0.959 -1.022 -0.096
C6 -0.553 0.476 1.366 -1.616 0.562 -1.363
Br7 -1.313 2.212 0.686 0.130 -0.413 0.167
C8 0.825 0.733 1.752 2.522 -0.048 -0.941
C9 1.471 -0.481 2.403 2.337 3.730 -0.136
O10 0.891 -1.415 2.783 -2.070 -3.414 0.977
H11 0.007 0.851 -3.339 0.398 0.978 0.157
H12 -1.316 -0.119 -3.997 -0.780 0.100 -0.826
H13 0.218 -0.898 -3.556 -0.188 0.486 -0.165
H14 -0.408 -1.560 0.704 -0.498 0.943 -0.449
H15 -1.951 -0.702 0.137 1.713 0.167 0.395
H16 -1.160 0.273 2.212 -0.575 -0.205 0.713
H17 0.937 1.597 2.413 -0.082 -0.189 0.099
H18 1.444 0.963 0.847 -0.428 -0.082 0.699
H19 2.563 -0.363 2.652 -0.385 0.008 -0.458

Bond to hydrogen, length, relaxed length, force on H away from its neighbour:
C1–H11 1.054 1.085 1.052
C1–H12 1.052 1.083 1.119
C1–H13 1.100 1.086 -0.451
C5–H14 1.131 1.091 -1.153
C5–H15 1.147 1.086 -1.760
C6–H16 1.061 1.086 0.937
C8–H17 1.094 1.093 -0.098
C8–H18 1.120 1.090 -0.818
C9–H19 1.126 1.104 -0.474

## CC=C=C[S@](C)=O

Energy above the relaxed shape: 0.392 eV

atom x y z Fx Fy Fz
C1 -2.878 1.043 0.145 -0.010 0.020 0.017
C2 -1.673 0.546 0.891 -0.003 0.015 -0.015
C3 -0.467 0.514 0.388 -0.029 -0.057 -0.024
C4 0.722 0.441 -0.146 0.089 0.023 -0.200
S5 1.199 -1.016 -1.063 1.497 1.352 -3.535
C6 2.610 -1.418 -0.023 0.124 -0.019 -0.229
O7 1.822 -0.508 -2.478 -1.598 -1.306 4.001
H8 -3.328 1.885 0.670 0.008 -0.010 -0.006
H9 -2.611 1.358 -0.859 0.004 0.002 -0.008
H10 -3.630 0.257 0.077 0.009 -0.004 0.003
H11 -1.810 0.201 1.909 -0.004 -0.014 0.013
H12 1.451 1.244 -0.127 -0.007 -0.041 -0.012
H13 3.290 -0.569 -0.020 -0.009 -0.010 -0.005
H14 3.094 -2.283 -0.472 -0.008 0.035 0.011
H15 2.264 -1.652 0.981 -0.063 0.014 -0.012

Bond to hydrogen, length, relaxed length, force on H away from its neighbour:
C1–H8 1.090 1.090 -0.014
C1–H9 1.086 1.086 0.009
C1–H10 1.090 1.090 -0.004
C2–H11 1.084 1.084 0.017
C4–H12 1.085 1.085 -0.035
C6–H13 1.088 1.088 -0.013
C6–H14 1.088 1.088 -0.036
C6–H15 1.087 1.087 0.006